Bond dissociation enthalpies of C#CCC(C)(C)C, computed (isolated molecules, 298.15 K, from a machine-learned potential, ±1.8 kJ/mol):

bond,radicals formed,bond dissociation enthalpy (kJ/mol)
C-C,C#C[CH2] + C[C](C)C,322
C-C,C#CC[C](C)C + [CH3],371
C-H,C#C[CH]C(C)(C)C + [H],377
C-H,C#CCC([CH2])(C)C + [H],429
C-C,[C]#C + [CH2]C(C)(C)C,530
C-H,[C]#CCC(C)(C)C + [H],557